# Calculated bond dissociation enthalpy by substituent (gas phase, 298.15 K, machine-learned potential, ±1.8 kJ/mol)

| substituent | molecule | product | bond dissociation enthalpy (kJ/mol) |
| --- | --- | --- | --- |
| vinyl | C=CCCC(C)Br | C=C[CH]CC(C)Br + [H] | 360 |
| propynyl | CC#CCCC(C)Br | CC#C[CH]CC(C)Br + [H] | 374 |
| amino | CC(Br)CCN | CC(Br)C[CH]N + [H] | 385 |
| methylthio | CSCCC(C)Br | CS[CH]CC(C)Br + [H] | 388 |
| acetyl | CC(=O)CCC(C)Br | CC(=O)[CH]CC(C)Br + [H] | 388 |
| mercapto | CC(Br)CCS | CC(Br)C[CH]S + [H] | 397 |
| carboxy | CC(Br)CCC(=O)O | CC(Br)C[CH]C(=O)O + [H] | 398 |
| carbamoyl | CC(Br)CCC(N)=O | CC(Br)C[CH]C(N)=O + [H] | 398 |
| methoxy | COCCC(C)Br | CO[CH]CC(C)Br + [H] | 399 |
| chloro | CC(Br)CCCl | CC(Br)C[CH]Cl + [H] | 410 |
| cyclobutyl | CC(Br)CCC1CCC1 | CC(Br)C[CH]C1CCC1 + [H] | 412 |
| chloromethyl | CC(Br)CCCCl | CC(Br)C[CH]CCl + [H] | 413 |
| bromo | CC(Br)CCBr | CC(Br)C[CH]Br + [H] | 415 |
| hydroxymethyl | CC(Br)CCCO | CC(Br)C[CH]CO + [H] | 416 |
| benzyl | CC(Br)CCCc1ccccc1 | CC(Br)C[CH]Cc1ccccc1 + [H] | 417 |
| H | CCC(C)Br | [CH2]CC(C)Br + [H] | 426 |
| trifluoromethyl | CC(Br)CCC(F)(F)F | CC(Br)C[CH]C(F)(F)F + [H] | 429 |